# Computed molecules in contact (gas phase, best geometry found, against the relaxed molecules far apart, machine-learned potential, ±0.4 kJ/mol)

pair: energy gained on contact (kJ/mol)
dimethyl sulfone, CS(C)(=O)=O with hydrazine, NN: 34.4
CCCCC#N with acetic acid, CC(=O)O: 38.6
COC(C)(C)O with aniline, Nc1ccccc1: 22.4
CNC(=O)CF with ethane, CC: 10.2
CC(=O)NO with acetaldehyde, CC=O: 35.0
CC(=O)NO with methane, C: 7.2
CC(=O)NCN with benzonitrile, N#Cc1ccccc1: 30.0
C/C(N)=C/Cl with acetonitrile, CC#N: 24.7
C/C=C/OC with hydrogen chloride, Cl: 23.4
[C-]#[N+]CN(C)C with c1cnc[nH]1: 28.7
bromomethane, CBr with hydrogen peroxide, OO: 20.3
dimethylamine, CNC with OC=O: 58.0